**Calculated electron affinities of radicals (gas phase, 298.15 K, ±2 kJ/mol)**

radical	anion	electron affinity (kJ/mol)
CC(C)CC[NH]	CC(C)CC[NH-]	72.5
CC(C)[NH]	CC(C)[NH-]	76.7
CC(C)CC(C)[NH]	CC(C)CC(C)[NH-]	92.6
CC(C)CC([NH])C(C)(C)C	CC(C)CC([NH-])C(C)(C)C	103.9
CC(C)(C)CC(N)C[NH]	CC(C)(C)CC(N)C[NH-]	106.9
CC(C)(C)CC([NH])CN	CC(C)(C)CC([NH-])CN	114.8
CC(C)CC([NH])Cc1ccccc1	CC(C)CC([NH-])Cc1ccccc1	116.1
CC(C)(C)C([NH])CCCl	CC(C)(C)C([NH-])CCCl	128.5
CC(C)C([NH])Cc1ccc(C#N)cc1	CC(C)C([NH-])Cc1ccc(C#N)cc1	150.0
CC(C)(C)CC([NH])CC#N	CC(C)(C)CC([NH-])CC#N	156.1
CC(C)(C)CC(N)[CH]C#N	CC(C)(C)CC(N)[CH-]C#N	158.6
CC(=O)OCC([NH])CO	CC(=O)OCC([NH-])CO	163.3
CC(C)CC(N)[CH]C(=O)O	CC(C)CC(N)[CH-]C(=O)O	194.5
CC(=O)OCC(N)C[O]	CC(=O)OCC(N)C[O-]	220.7
[CH2]C(=O)OCC(N)CO	[CH2-]C(=O)OCC(N)CO	223.3
CC(N)B([O])O	CC(N)B([O-])O	274.4
CC(C)CC(N)CC([O])=O	CC(C)CC(N)CC(=O)[O-]	345.2